Enthalpies of isomers, computed (isolated molecules, 298.15 K, from a machine-learned potential, ±1.3 kJ/mol)

**C8H11ClO2**

| isomer | enthalpy above the lowest of these (kJ/mol) |
| --- | --- |
| O=C(/C=C(\O)CCl)CC1CC1 | 0 |
| O=C(CCl)C(=O)CC1CCC1 | 23 |
| C=C[C@@H](CCl)O/C=C/C(C)=O | 47 |
| C=C[C@@H](CCl)O/C=C/[C@H]1CO1 | 181 |

**C10H16FN5OS2**

| isomer | enthalpy above the lowest of these (kJ/mol) |
| --- | --- |
| CSc1nnc(CN[C@@]2(C)CC[C@@](F)(C(N)=O)N2)s1 | 0 |
| CSc1nnc(CN[C@@]2(C)CC[C@](F)(C(N)=O)N2)s1 | 1 |

**C18H30N2O4**

| isomer | enthalpy above the lowest of these (kJ/mol) |
| --- | --- |
| CO[C@@]12CC[C@@H]3CC[C@@](O)(C(=O)O[C@@H]4CCCCN4)C[C@@H](N)[C@]31C2 | 0 |
| CO[C@@]12CC[C@H]3CC[C@@](O)(C(=O)O[C@H]4CCCCN4)C[C@H](N)[C@]31C2 | 4 |
| CO[C@@]12CC[C@@H]3CC[C@](O)(C(=O)O[C@@H]4CCCCN4)C[C@@H](N)[C@]31C2 | 5 |

**C16H22BrNO2**

| isomer | enthalpy above the lowest of these (kJ/mol) |
| --- | --- |
| CO[C@@]1([C@@H](C)c2ccc3c(c2)CCN3)CCO[C@@H](Br)C1 | 0 |
| CO[C@@]1([C@H](C)c2ccc3c(c2)CCN3)CCO[C@H](Br)C1 | 6 |
| CO[C@@]1([C@@H](C)c2ccc3c(c2)CCN3)CCO[C@H](Br)C1 | 12 |

**C10H12FN5O3S**

| isomer | enthalpy above the lowest of these (kJ/mol) |
| --- | --- |
| CC(=O)c1nnc(/C(F)=C\[C@@]2(S)NCCO2)n1C(N)=O | 0 |
| CC(=O)c1nnc(/C(F)=C/[C@@]2(S)NCCO2)n1C(N)=O | 6 |

**C12H13BrN2O8**

| isomer | enthalpy above the lowest of these (kJ/mol) |
| --- | --- |
| COC(=O)OC(=O)c1occc1NC(=O)N(C)[C@@H]1OC[C@@H](Br)O1 | 0 |
| COC(=O)OC(=O)c1occc1NC(=O)N(C)[C@@H]1OC[C@H](Br)O1 | 2 |